# Isomers, computed (gas phase, 298.15 K, machine-learned potential, ±0.3 kcal/mol)

## C5H11NO4S

{"isomer": "C[C@@](O)([C@H]1CCO1)S(N)(=O)=O", "delta_h_relative_to_the_lowest_isomer_listed_kcal_per_mol": 0.5}
{"isomer": "C[C@@](O)([C@@H]1CCO1)S(N)(=O)=O", "delta_h_relative_to_the_lowest_isomer_listed_kcal_per_mol": 0.0}

## C11H18N4O2S2

{"isomer": "C[C@@]1(Sc2ncc(C(N)N)c(CO)n2)CSC[C@@H]1O", "delta_h_relative_to_the_lowest_isomer_listed_kcal_per_mol": 0.2}
{"isomer": "C[C@@]1(Sc2ncc(C(N)N)c(CO)n2)CSC[C@H]1O", "delta_h_relative_to_the_lowest_isomer_listed_kcal_per_mol": 0.0}

## C13H14N2O

{"isomer": "C=C(CN)CO/C=C/c1ccc(C#N)cc1", "delta_h_relative_to_the_lowest_isomer_listed_kcal_per_mol": 0.8}
{"isomer": "C=C(CN)CO/C=C\\c1ccc(C#N)cc1", "delta_h_relative_to_the_lowest_isomer_listed_kcal_per_mol": 0.0}

## C4H3FN2O

{"isomer": "Oc1cnncc1F", "delta_h_relative_to_the_lowest_isomer_listed_kcal_per_mol": 41.4}
{"isomer": "Oc1ccc(F)nn1", "delta_h_relative_to_the_lowest_isomer_listed_kcal_per_mol": 29.7}
{"isomer": "O=Cc1ncc(F)[nH]1", "delta_h_relative_to_the_lowest_isomer_listed_kcal_per_mol": 21.1}
{"isomer": "Oc1cnc(F)nc1", "delta_h_relative_to_the_lowest_isomer_listed_kcal_per_mol": 14.1}
{"isomer": "Oc1cnc(F)cn1", "delta_h_relative_to_the_lowest_isomer_listed_kcal_per_mol": 12.1}
{"isomer": "Oc1ncc(F)cn1", "delta_h_relative_to_the_lowest_isomer_listed_kcal_per_mol": 11.9}
{"isomer": "Oc1nccc(F)n1", "delta_h_relative_to_the_lowest_isomer_listed_kcal_per_mol": 1.4}
{"isomer": "Oc1ccnc(F)n1", "delta_h_relative_to_the_lowest_isomer_listed_kcal_per_mol": 0.0}

## C9H17N4OP

{"isomer": "CO[C@@H]1CCc2[nH]c([P@](C)CNN)nc21", "delta_h_relative_to_the_lowest_isomer_listed_kcal_per_mol": 0.2}
{"isomer": "CO[C@@H]1CCc2[nH]c([P@@](C)CNN)nc21", "delta_h_relative_to_the_lowest_isomer_listed_kcal_per_mol": 0.0}

## C11H10BrF3

{"isomer": "FC(F)(F)c1ccc([C@@H]2CC[C@@H]2Br)cc1", "delta_h_relative_to_the_lowest_isomer_listed_kcal_per_mol": 2.1}
{"isomer": "FC(F)(F)c1ccc([C@@H]2CC[C@H]2Br)cc1", "delta_h_relative_to_the_lowest_isomer_listed_kcal_per_mol": 0.0}